Reaction thermochemistry (computed, isolated molecules, 298.15 K, from a machine-learned potential, ±0.9 kcal/mol)

reaction	type	ΔH (kcal/mol)
O=Cc1nc2ccc(C(F)(F)F)cc2[nH]1 + hydrogen peroxide, OO → O=C(O)c1nc2ccc(C(F)(F)F)cc2[nH]1 + water, O	oxidation of the C(=O)-H group with hydrogen peroxide	-86.7